# Enthalpies of homolysis (calculated, isolated molecules, 298.15 K, from a machine-learned potential, ±0.5 kcal/mol)

## CSCN=CCS(C)(=O)=O

bond: radicals formed | enthalpy of homolysis (kcal/mol)
- C-S: methyl radical, [CH3] + CS(=O)(=O)CC=NC[S] | 75.9
- C-S: C[S] + [CH2]N=CCS(C)(=O)=O | 62.3
- C-N: [CH2]SC + CS(=O)(=O)CC=[N] | 71.1
- C-C: [CH]=NCSC + [CH2]S(C)(=O)=O | 95.7
- C-S: [CH2]C=NCSC + C[S](=O)=O | 62.3
- C-S: CSCN=CC[S](=O)=O + methyl radical, [CH3] | 74.5
- C-H: [CH2]SCN=CCS(C)(=O)=O + hydrogen atom, [H] | 94.6
- C-H: CS[CH]N=CCS(C)(=O)=O + hydrogen atom, [H] | 82.4
- C-H: CSCN=[C]CS(C)(=O)=O + hydrogen atom, [H] | 99.1
- C-H: CSCN=C[CH]S(C)(=O)=O + hydrogen atom, [H] | 93.9
- C-H: [CH2]S(=O)(=O)CC=NCSC + hydrogen atom, [H] | 104.6

## CSCN=CC[N+](=O)[O-]

- C-S: methyl radical, [CH3] + O=[N+]([O-])CC=NC[S] | 74.8
- C-S: C[S] + [CH2]N=CC[N+](=O)[O-] | 60.6
- C-N: [CH2]SC + [N]=CC[N+](=O)[O-] | 69.5
- C-C: [CH]=NCSC + [CH2][N+](=O)[O-] | 88.7
- C-H: [CH2]SCN=CC[N+](=O)[O-] + hydrogen atom, [H] | 94.9
- C-H: CS[CH]N=CC[N+](=O)[O-] + hydrogen atom, [H] | 79.3
- C-H: CSCN=[C]C[N+](=O)[O-] + hydrogen atom, [H] | 99.4
- C-H: CSCN=C[CH][N+](=O)[O-] + hydrogen atom, [H] | 87.8
- C-N: [CH2]C=NCSC + O=[N+][O-] | 47.1

## ClCC=NCBr

- C-Cl: chlorine atom, [Cl] + [CH2]C=NCBr | 70.9
- C-C: [CH2]Cl + [CH]=NCBr | 88.7
- C-N: [N]=CCCl + [CH2]Br | 74.7
- C-Br: [CH2]N=CCCl + bromine atom, [Br] | 56.9
- C-H: Cl[CH]C=NCBr + hydrogen atom, [H] | 86.2
- C-H: ClC[C]=NCBr + hydrogen atom, [H] | 100.1
- C-H: ClCC=N[CH]Br + hydrogen atom, [H] | 86.1

## ClCC=NCC1CC1

- C-Cl: chlorine atom, [Cl] + [CH2]C=NCC1CC1 | 72.4
- C-C: [CH2]Cl + [CH]=NCC1CC1 | 87.5
- C-N: [N]=CCCl + [CH2]C1CC1 | 74.3
- C-C: [CH2]N=CCCl + [CH]1CC1 | 87.0
- C-H: Cl[CH]C=NCC1CC1 + hydrogen atom, [H] | 87.2
- C-H: ClC[C]=NCC1CC1 + hydrogen atom, [H] | 98.9
- C-H: ClCC=N[CH]C1CC1 + hydrogen atom, [H] | 82.6
- C-H: ClCC=NC[C]1CC1 + hydrogen atom, [H] | 107.3
- C-H: ClCC=NCC1[CH]C1 + hydrogen atom, [H] | 108.9

## ClCC=NCc1ccccc1

- C-Cl: chlorine atom, [Cl] + [CH2]C=NCc1ccccc1 | 72.2
- C-C: [CH2]Cl + [CH]=NCc1ccccc1 | 87.9
- C-N: [N]=CCCl + benzyl radical, [CH2]c1ccccc1 | 63.9
- C-C: [CH2]N=CCCl + phenyl radical, [c]1ccccc1 | 90.0
- C-H: Cl[CH]C=NCc1ccccc1 + hydrogen atom, [H] | 87.1
- C-H: ClC[C]=NCc1ccccc1 + hydrogen atom, [H] | 99.3
- C-H: ClCC=N[CH]c1ccccc1 + hydrogen atom, [H] | 76.9
- C-H: ClCC=NCc1[c]cccc1 + hydrogen atom, [H] | 112.7
- C-H: ClCC=NCc1c[c]ccc1 + hydrogen atom, [H] | 112.6
- C-H: ClCC=NCc1cc[c]cc1 + hydrogen atom, [H] | 112.9

## ClCN=CCC1CC1

- C-Cl: chlorine atom, [Cl] + [CH2]N=CCC1CC1 | 71.9
- C-N: [CH2]Cl + [N]=CCC1CC1 | 72.4
- C-C: [CH]=NCCl + [CH2]C1CC1 | 88.9
- C-C: [CH2]C=NCCl + [CH]1CC1 | 84.8
- C-H: Cl[CH]N=CCC1CC1 + hydrogen atom, [H] | 85.3
- C-H: ClCN=[C]CC1CC1 + hydrogen atom, [H] | 97.9
- C-H: ClCN=C[CH]C1CC1 + hydrogen atom, [H] | 84.3
- C-H: ClCN=CC[C]1CC1 + hydrogen atom, [H] | 106.6
- C-H: ClCN=CCC1[CH]C1 + hydrogen atom, [H] | 108.8